Proton affinities of O=C(O)c1c[nH]c(Cl)n1 (computed, isolated molecules, 298.15 K, ±0.5 kcal/mol)

| ion formed | atom | proton affinity (kcal/mol) |
| --- | --- | --- |
| O=C(O)c1c[nH]c(Cl)[nH+]1 | N | 215.7 |
| OC(=[OH+])c1c[nH]c(Cl)n1 | O | 204.5 |
| O=C([OH2+])c1c[nH]c(Cl)n1 | O | 184.2 |